## Enthalpies of homolysis, computed (isolated molecules, 298.15 K, some bonds left out, from a machine-learned potential, ±1.9 kJ/mol)

### CC(=O)NC1CCCCC1C(=O)O

{"bond": "C-C", "radicals_formed": "methyl radical, [CH3] + O=[C]NC1CCCCC1C(=O)O", "enthalpy_of_homolysis_kj_per_mol": 370.0}
{"bond": "C-N", "radicals_formed": "acetyl radical, C[C]=O + [NH]C1CCCCC1C(=O)O", "enthalpy_of_homolysis_kj_per_mol": 408.4}
{"bond": "C-N", "radicals_formed": "CC([NH])=O + O=C(O)C1[CH]CCCC1", "enthalpy_of_homolysis_kj_per_mol": 409.7}
{"bond": "C-C", "radicals_formed": "CC(=O)NC1[CH]CCCC1 + O=[C]O", "enthalpy_of_homolysis_kj_per_mol": 389.1}
{"bond": "C-O", "radicals_formed": "CC(=O)NC1CCCCC1[C]=O + hydroxyl radical, [OH]", "enthalpy_of_homolysis_kj_per_mol": 458.4}
{"bond": "C-H", "radicals_formed": "[CH2]C(=O)NC1CCCCC1C(=O)O + hydrogen atom, [H]", "enthalpy_of_homolysis_kj_per_mol": 412.1}
{"bond": "N-H", "radicals_formed": "CC(=O)[N]C1CCCCC1C(=O)O + hydrogen atom, [H]", "enthalpy_of_homolysis_kj_per_mol": 447.0}
{"bond": "C-H", "radicals_formed": "CC(=O)N[C]1CCCCC1C(=O)O + hydrogen atom, [H]", "enthalpy_of_homolysis_kj_per_mol": 392.0}
{"bond": "C-H", "radicals_formed": "CC(=O)NC1[CH]CCCC1C(=O)O + hydrogen atom, [H]", "enthalpy_of_homolysis_kj_per_mol": 417.4}
{"bond": "C-H", "radicals_formed": "CC(=O)NC1C[CH]CCC1C(=O)O + hydrogen atom, [H]", "enthalpy_of_homolysis_kj_per_mol": 414.7}
{"bond": "C-H", "radicals_formed": "CC(=O)NC1CC[CH]CC1C(=O)O + hydrogen atom, [H]", "enthalpy_of_homolysis_kj_per_mol": 415.6}
{"bond": "C-H", "radicals_formed": "CC(=O)NC1CCC[CH]C1C(=O)O + hydrogen atom, [H]", "enthalpy_of_homolysis_kj_per_mol": 417.6}
{"bond": "C-H", "radicals_formed": "CC(=O)NC1CCCC[C]1C(=O)O + hydrogen atom, [H]", "enthalpy_of_homolysis_kj_per_mol": 383.9}
{"bond": "O-H", "radicals_formed": "CC(=O)NC1CCCCC1C([O])=O + hydrogen atom, [H]", "enthalpy_of_homolysis_kj_per_mol": 459.0}

### COC(C)(O)c1ccc(Cl)cc1

{"bond": "C-O", "radicals_formed": "methyl radical, [CH3] + CC([O])(O)c1ccc(Cl)cc1", "enthalpy_of_homolysis_kj_per_mol": 354.8}
{"bond": "C-O", "radicals_formed": "methoxy radical, C[O] + C[C](O)c1ccc(Cl)cc1", "enthalpy_of_homolysis_kj_per_mol": 330.4}
{"bond": "C-C", "radicals_formed": "CO[C](O)c1ccc(Cl)cc1 + methyl radical, [CH3]", "enthalpy_of_homolysis_kj_per_mol": 335.6}
{"bond": "C-O", "radicals_formed": "CO[C](C)c1ccc(Cl)cc1 + hydroxyl radical, [OH]", "enthalpy_of_homolysis_kj_per_mol": 377.3}
{"bond": "C-C", "radicals_formed": "CO[C](C)O + Clc1cc[c]cc1", "enthalpy_of_homolysis_kj_per_mol": 423.1}
{"bond": "C-Cl", "radicals_formed": "COC(C)(O)c1cc[c]cc1 + chlorine atom, [Cl]", "enthalpy_of_homolysis_kj_per_mol": 406.8}
{"bond": "C-H", "radicals_formed": "[CH2]OC(C)(O)c1ccc(Cl)cc1 + hydrogen atom, [H]", "enthalpy_of_homolysis_kj_per_mol": 407.2}
{"bond": "C-H", "radicals_formed": "[CH2]C(O)(OC)c1ccc(Cl)cc1 + hydrogen atom, [H]", "enthalpy_of_homolysis_kj_per_mol": 431.9}
{"bond": "O-H", "radicals_formed": "COC(C)([O])c1ccc(Cl)cc1 + hydrogen atom, [H]", "enthalpy_of_homolysis_kj_per_mol": 448.7}
{"bond": "C-H", "radicals_formed": "COC(C)(O)c1[c]cc(Cl)cc1 + hydrogen atom, [H]", "enthalpy_of_homolysis_kj_per_mol": 473.6}
{"bond": "C-H", "radicals_formed": "COC(C)(O)c1c[c]c(Cl)cc1 + hydrogen atom, [H]", "enthalpy_of_homolysis_kj_per_mol": 478.3}

### COc1ccc(Br)[nH]1

{"bond": "C-O", "radicals_formed": "methyl radical, [CH3] + [O]c1ccc(Br)[nH]1", "enthalpy_of_homolysis_kj_per_mol": 192.3}
{"bond": "C-O", "radicals_formed": "methoxy radical, C[O] + Brc1cc[c][nH]1", "enthalpy_of_homolysis_kj_per_mol": 448.2}
{"bond": "C-Br", "radicals_formed": "COc1cc[c][nH]1 + bromine atom, [Br]", "enthalpy_of_homolysis_kj_per_mol": 364.7}
{"bond": "C-H", "radicals_formed": "[CH2]Oc1ccc(Br)[nH]1 + hydrogen atom, [H]", "enthalpy_of_homolysis_kj_per_mol": 412.5}
{"bond": "C-H", "radicals_formed": "COc1[c]cc(Br)[nH]1 + hydrogen atom, [H]", "enthalpy_of_homolysis_kj_per_mol": 502.7}
{"bond": "C-H", "radicals_formed": "COc1c[c]c(Br)[nH]1 + hydrogen atom, [H]", "enthalpy_of_homolysis_kj_per_mol": 503.5}
{"bond": "N-H", "radicals_formed": "COC1=CC=C(Br)[N]1 + hydrogen atom, [H]", "enthalpy_of_homolysis_kj_per_mol": 322.0}

### C=CCC1C=N1

{"bond": "C-C", "radicals_formed": "allyl radical, [CH2]C=C + [CH]1C=N1", "enthalpy_of_homolysis_kj_per_mol": 331.7}
{"bond": "C-H", "radicals_formed": "[CH]=CCC1C=N1 + hydrogen atom, [H]", "enthalpy_of_homolysis_kj_per_mol": 465.0}
{"bond": "C-H", "radicals_formed": "C=[C]CC1C=N1 + hydrogen atom, [H]", "enthalpy_of_homolysis_kj_per_mol": 452.6}
{"bond": "C-H", "radicals_formed": "C=C[CH]C1C=N1 + hydrogen atom, [H]", "enthalpy_of_homolysis_kj_per_mol": 339.8}
{"bond": "C-H", "radicals_formed": "C=CC[C]1C=N1 + hydrogen atom, [H]", "enthalpy_of_homolysis_kj_per_mol": 427.7}
{"bond": "C-H", "radicals_formed": "C=CCC1[C]=N1 + hydrogen atom, [H]", "enthalpy_of_homolysis_kj_per_mol": 411.2}

### Brc1cnns1

{"bond": "C-Br", "radicals_formed": "bromine atom, [Br] + [c]1cnns1", "enthalpy_of_homolysis_kj_per_mol": 345.9}
{"bond": "C-H", "radicals_formed": "Brc1[c]nns1 + hydrogen atom, [H]", "enthalpy_of_homolysis_kj_per_mol": 493.0}

### 1-butene, C=CCC

{"bond": "C-C", "radicals_formed": "vinyl radical, [CH]=C + ethyl radical, [CH2]C", "enthalpy_of_homolysis_kj_per_mol": 417.3}
{"bond": "C-C", "radicals_formed": "allyl radical, [CH2]C=C + methyl radical, [CH3]", "enthalpy_of_homolysis_kj_per_mol": 313.6}
{"bond": "C-H", "radicals_formed": "[CH]=CCC + hydrogen atom, [H]", "enthalpy_of_homolysis_kj_per_mol": 466.1}
{"bond": "C-H", "radicals_formed": "C=[C]CC + hydrogen atom, [H]", "enthalpy_of_homolysis_kj_per_mol": 450.0}
{"bond": "C-H", "radicals_formed": "C=C[CH]C + hydrogen atom, [H]", "enthalpy_of_homolysis_kj_per_mol": 353.1}
{"bond": "C-H", "radicals_formed": "[CH2]CC=C + hydrogen atom, [H]", "enthalpy_of_homolysis_kj_per_mol": 425.1}

### N#Cc1cccc(NC(=O)CC(F)(F)F)c1

{"bond": "C-C", "radicals_formed": "[C]#N + O=C(CC(F)(F)F)Nc1c[c]ccc1", "enthalpy_of_homolysis_kj_per_mol": 556.4}
{"bond": "C-N", "radicals_formed": "N#Cc1c[c]ccc1 + [NH]C(=O)CC(F)(F)F", "enthalpy_of_homolysis_kj_per_mol": 466.0}
{"bond": "C-N", "radicals_formed": "N#Cc1cccc([NH])c1 + O=[C]CC(F)(F)F", "enthalpy_of_homolysis_kj_per_mol": 357.1}
{"bond": "C-C", "radicals_formed": "N#Cc1cccc(N[C]=O)c1 + [CH2]C(F)(F)F", "enthalpy_of_homolysis_kj_per_mol": 366.7}
{"bond": "C-C", "radicals_formed": "[CH2]C(=O)Nc1cccc(C#N)c1 + F[C](F)F", "enthalpy_of_homolysis_kj_per_mol": 392.1}
{"bond": "C-F", "radicals_formed": "N#Cc1cccc(NC(=O)C[C](F)F)c1 + fluorine atom, [F]", "enthalpy_of_homolysis_kj_per_mol": 528.4}
{"bond": "C-H", "radicals_formed": "N#Cc1[c]ccc(NC(=O)CC(F)(F)F)c1 + hydrogen atom, [H]", "enthalpy_of_homolysis_kj_per_mol": 482.3}
{"bond": "C-H", "radicals_formed": "N#Cc1c[c]cc(NC(=O)CC(F)(F)F)c1 + hydrogen atom, [H]", "enthalpy_of_homolysis_kj_per_mol": 474.3}
{"bond": "C-H", "radicals_formed": "N#Cc1cc[c]c(NC(=O)CC(F)(F)F)c1 + hydrogen atom, [H]", "enthalpy_of_homolysis_kj_per_mol": 474.7}
{"bond": "N-H", "radicals_formed": "N#Cc1cccc([N]C(=O)CC(F)(F)F)c1 + hydrogen atom, [H]", "enthalpy_of_homolysis_kj_per_mol": 412.1}
{"bond": "C-H", "radicals_formed": "N#Cc1cccc(NC(=O)[CH]C(F)(F)F)c1 + hydrogen atom, [H]", "enthalpy_of_homolysis_kj_per_mol": 417.8}
{"bond": "C-H", "radicals_formed": "N#Cc1[c]c(NC(=O)CC(F)(F)F)ccc1 + hydrogen atom, [H]", "enthalpy_of_homolysis_kj_per_mol": 481.2}

### C=CC(C#N)N=C=O

{"bond": "C-C", "radicals_formed": "vinyl radical, [CH]=C + N#C[CH]N=C=O", "enthalpy_of_homolysis_kj_per_mol": 359.7}
{"bond": "C-C", "radicals_formed": "C=C[CH]N=C=O + [C]#N", "enthalpy_of_homolysis_kj_per_mol": 395.0}
{"bond": "C-N", "radicals_formed": "C=C[CH]C#N + [N]=C=O", "enthalpy_of_homolysis_kj_per_mol": 278.4}
{"bond": "C-H", "radicals_formed": "[CH]=CC(C#N)N=C=O + hydrogen atom, [H]", "enthalpy_of_homolysis_kj_per_mol": 470.4}
{"bond": "C-H", "radicals_formed": "C=[C]C(C#N)N=C=O + hydrogen atom, [H]", "enthalpy_of_homolysis_kj_per_mol": 465.9}
{"bond": "C-H", "radicals_formed": "C=C[C](C#N)N=C=O + hydrogen atom, [H]", "enthalpy_of_homolysis_kj_per_mol": 308.6}